**Reaction energies (computed, isolated molecules, 298.15 K, ±0.6 kcal/mol)**

reaction,heat of reaction (kcal/mol)
CC(O)CC(=O)NCCO -> CC(=O)CC(=O)NCCO + [H][H] (hydrogen),15.4
C=CCC#N + CC(O)CCl -> N#CCC=CC(O)CCl + C (methane),-3.9